Reaction thermochemistry, computed (gas phase, 298.15 K, machine-learned potential, ±0.6 kcal/mol)

reaction,heat of reaction (kcal/mol),ΔG (kcal/mol)
O=C1CC(CO)CCN1F + methane (C) = CC1CCN(F)C(=O)C1 + methanol (CO),5.4,3.5